# Bond dissociation enthalpy by substituent (calculated, isolated molecules, 298.15 K, machine-learned potential, ±2 kJ/mol)

substituent: molecule; product; bond dissociation enthalpy (kJ/mol)
- acetoxy: CC(=O)OCOC(=O)C(O)F; CC(=O)OCO[C]=O + O[CH]F; 376.3
- chloro: O=C(OCCl)C(O)F; O=[C]OCCl + O[CH]F; 377.3
- tert-butyl: CC(C)(C)COC(=O)C(O)F; CC(C)(C)CO[C]=O + O[CH]F; 378.8
- H: COC(=O)C(O)F; CO[C]=O + O[CH]F; 379.4
- formyl: O=CCOC(=O)C(O)F; O=[C]OCC=O + O[CH]F; 383.4
- cyano: N#CCOC(=O)C(O)F; N#CCO[C]=O + O[CH]F; 380.3
- dimethylamino: CN(C)COC(=O)C(O)F; CN(C)CO[C]=O + O[CH]F; 372.2
- hydroxymethyl: O=C(OCCO)C(O)F; O=[C]OCCO + O[CH]F; 378.4
- methyl: CCOC(=O)C(O)F; CCO[C]=O + O[CH]F; 378.7
- methylthio: CSCOC(=O)C(O)F; CSCO[C]=O + O[CH]F; 376.3
- nitro: O=C(OC[N+](=O)[O-])C(O)F; O=[C]OC[N+](=O)[O-] + O[CH]F; 384.8
- benzyl: O=C(OCCc1ccccc1)C(O)F; O=[C]OCCc1ccccc1 + O[CH]F; 379.4

- cyclobutyl: N#CC(O)(CCO)CC1CCC1; [C]#N + OCC[C](O)CC1CCC1; 475.5
- H: CC(O)(C#N)CCO; C[C](O)CCO + [C]#N; 474.2
- amino: N#CC(O)(CN)CCO; [C]#N + NC[C](O)CCO; 479.8
- 2-thienyl: N#CC(O)(CCO)Cc1cccs1; [C]#N + OCC[C](O)Cc1cccs1; 475.0
- mercapto: N#CC(O)(CS)CCO; [C]#N + OCC[C](O)CS; 462.6
- 4-pyridyl: N#CC(O)(CCO)Cc1ccncc1; [C]#N + OCC[C](O)Cc1ccncc1; 469.5

- dihydroxyboryl: N#CC(N)(C=O)CB(O)O; N#C[C](C=O)CB(O)O + [NH2]; 305.7
- fluoromethyl: N#CC(N)(C=O)CCF; N#C[C](C=O)CCF + [NH2]; 300.9
- H: CC(N)(C#N)C=O; C[C](C#N)C=O + [NH2]; 293.8
- 4-aminophenyl: N#CC(N)(C=O)Cc1ccc(N)cc1; N#C[C](C=O)Cc1ccc(N)cc1 + [NH2]; 295.5
- 2-oxopropyl: CC(=O)CCC(N)(C#N)C=O; CC(=O)CC[C](C#N)C=O + [NH2]; 297.9
- 4-cyanophenyl: N#Cc1ccc(CC(N)(C#N)C=O)cc1; N#C[C](C=O)Cc1ccc(C#N)cc1 + [NH2]; 298.9
- cyanomethyl: N#CCCC(N)(C#N)C=O; N#CCC[C](C#N)C=O + [NH2]; 301.2